## Enthalpies of isomers (computed, isolated molecules, 298.15 K)

### C8H6F6O (±1 kJ/mol)

isomer,enthalpy above the lowest of these (kJ/mol)
FC(F)(F)/C=C/C=C\C=C\OC(F)(F)F,7
FC(F)(F)/C=C/C=C/C=C\OC(F)(F)F,0
FC(F)(F)/C=C/C=C/C=C/OC(F)(F)F,1
FC(F)(F)/C=C/C=C\C=C/OC(F)(F)F,6

### C14H22N2O2S (±1.2 kJ/mol)

isomer,enthalpy above the lowest of these (kJ/mol)
CO[C@H]1CC[C@H]2CCSNC[C@@]21[C@@H](C)c1ncco1,3
CO[C@H]1CC[C@H]2CCSNC[C@@]21[C@H](C)c1ncco1,6
CO[C@H]1CC[C@H]2CCSNC[C@]21[C@@H](C)c1ncco1,0
CO[C@H]1CC[C@@H]2CCSNC[C@]21[C@H](C)c1ncco1,0

### C12H14FN3O2 (±3 kJ/mol)

isomer,enthalpy above the lowest of these (kJ/mol)
CC(=O)[C@]1(/C=N/c2ccncn2)CCC[C@@H](F)O1,68
O=C(Nc1cncc(F)n1)[C@H]1C[C@H]2CCCO[C@H]21,72
CCOc1nc2nc(F)cc(CN)c2cc1CO,0

### C8H10ClNO (±0.9 kJ/mol)

isomer,enthalpy above the lowest of these (kJ/mol)
C=CO[C@H](/C=C\CCl)CC#N,0
C=CO[C@H](/C=C/CCl)CC#N,0

### C10H12BrFN6S2 (±1.3 kJ/mol)

isomer,enthalpy above the lowest of these (kJ/mol)
CS/C=C\n1c(F)nnc1CN(C)c1nsc(CBr)n1,2
CS/C=C/n1c(F)nnc1CN(C)c1nsc(CBr)n1,0

### C3H5ClFN (±1.2 kJ/mol)

isomer,enthalpy above the lowest of these (kJ/mol)
N=C(F)CCCl,0
FC/C=N/CCl,77
N=C(Cl)CCF,17
N=C(CF)CCl,41
F[N@]1C[C@H]1CCl,277
FCC/N=C\Cl,54
C/N=C(\Cl)CF,50
FC[C@H]1N[C@@H]1Cl,115

### C3H7NO2S (±1.4 kJ/mol)

isomer,enthalpy above the lowest of these (kJ/mol)
C[S@](=O)C/N=C\O,145
C=NCS(C)(=O)=O,165
C/N=C/S(C)(=O)=O,170
C[S@](=O)/C=N\CO,217
N[C@](O)(S)CC=O,79
CS(=O)(=O)/C=C\N,116
CC(=O)N[C@H](O)S,17
N[C@H](S)CC(=O)O,0

### C7H8F2O2 (±0.9 kJ/mol)

isomer,enthalpy above the lowest of these (kJ/mol)
C=C(/C=C\C(F)F)CC(=O)O,10
C=C(/C=C/C(F)F)CC(=O)O,0